Calculated conformers (isolated molecules, atoms numbered as in the SMILES, hydrogens last, ±0.004 eV)

C[C@@H]1SC[C@]2(Cl)NCC[C@@]23COC[C@@]13[Si](C)(C)C:

conformer: shape | ΔE (eV)
- 1: C13-C14-Si15-C16 75° | 0.000
- 2: C13-C14-Si15-C16 -48° | 0.020
- 3: C13-C14-Si15-C16 78° | 0.053
- 4: C13-C14-Si15-C16 -174° | 0.102
- 5: C13-C14-Si15-C16 176° | 0.150

C[C@@H]1SC[C@]2(Cl)NCC[C@@]23COC[C@]13[Si](C)(C)C:

- 1: C13-C14-Si15-C16 -59° | 0.000
- 2: C13-C14-Si15-C16 -60° | 0.042
- 3: C13-C14-Si15-C16 -163°; C1 on C2 axial; Cl6 on C5 axial; N7 on C5 equatorial; C9 on C10 axial; C11 on C10 equatorial; C13 on C14 equatorial; Si15 on C14 axial | 0.149
- 4: C13-C14-Si15-C16 -50°; C1 on C2 axial; Cl6 on C5 axial; N7 on C5 equatorial; C9 on C10 axial; C11 on C10 equatorial; C13 on C14 equatorial; Si15 on C14 axial | 0.155

NC(=O)[C@@H]1O[C@@H]1S:

- 1: H8-N1-C2-O3 169°; N1-C2-C4-O5 4°; O5-C6-S7-H12 -58° | 0.000
- 2: H8-N1-C2-O3 -174°; N1-C2-C4-O5 -2°; O5-C6-S7-H12 92° | 0.001

NC(=O)[C@@H]1O[C@H]1S:

- 1: H8-N1-C2-O3 168°; N1-C2-C4-O5 8°; O5-C6-S7-H12 -90° | 0.000
- 2: H8-N1-C2-O3 168°; N1-C2-C4-O5 10°; O5-C6-S7-H12 52° | 0.019
- 3: H8-N1-C2-O3 7°; N1-C2-C4-O5 8°; O5-C6-S7-H12 170° | 0.064
- 4: H8-N1-C2-O3 -6°; N1-C2-C4-O5 -144°; O5-C6-S7-H12 177° | 0.207
- 5: H8-N1-C2-O3 -4°; N1-C2-C4-O5 125°; O5-C6-S7-H12 51° | 0.316

C[S@@](=O)[C@@H]1NC(=O)[C@@H]1CC(=O)O:

- 1: C1-S2-C4-N5 -146°; C6-C8-C9-C10 -170°; C8-C9-C10-O11 11°; C9-C10-O12-H21 -179° | 0.000
- 2: C1-S2-C4-N5 -73°; C6-C8-C9-C10 87°; C8-C9-C10-O11 22°; C9-C10-O12-H21 -178° | 0.121
- 3: C1-S2-C4-N5 -170°; C6-C8-C9-C10 80°; C8-C9-C10-O11 131°; C9-C10-O12-H21 1°; hydrogen bond O12-H···O7 1.80 Å | 0.123
- 4: C1-S2-C4-N5 -76°; C6-C8-C9-C10 80°; C8-C9-C10-O11 130°; C9-C10-O12-H21 1°; hydrogen bond O12-H···O7 1.83 Å | 0.125
- 5: C1-S2-C4-N5 -152°; C6-C8-C9-C10 172°; C8-C9-C10-O11 -147°; C9-C10-O12-H21 180° | 0.144

C[S@@](=O)[C@@H]1NC(=O)[C@H]1CC(=O)O:

- 1: C1-S2-C4-N5 -168°; C6-C8-C9-C10 176°; C8-C9-C10-O11 0°; C9-C10-O12-H21 -180° | 0.000
- 2: C1-S2-C4-N5 -55°; C6-C8-C9-C10 50°; C8-C9-C10-O11 10°; C9-C10-O12-H21 -180° | 0.082
- 3: C1-S2-C4-N5 178°; C6-C8-C9-C10 49°; C8-C9-C10-O11 9°; C9-C10-O12-H21 -180° | 0.097
- 4: C1-S2-C4-N5 41°; C6-C8-C9-C10 48°; C8-C9-C10-O11 6°; C9-C10-O12-H21 -180° | 0.109